Tautomers, calculated (isolated molecules, 298.15 K, from a machine-learned potential, ±1.9 kJ/mol)

| tautomer A | tautomer B | ΔH (A to B) (kJ/mol) | ΔG (A to B) (kJ/mol) |
| --- | --- | --- | --- |
| CC(=O)c1ccc(C=O)o1 | C=C(O)c1ccc(C=O)o1 | 46 | 48 |
| CC(=O)c1ccc(CO)o1 | C=C(O)c1ccc(CO)o1 | 49 | 51 |
| CC(=O)c1ccc(Cc2ccccc2)o1 | C=C(O)c1ccc(Cc2ccccc2)o1 | 54 | 56 |
| CC(=O)c1ccc(Cc2ccccc2)o1 | C=C(O)C1C=CC(=Cc2ccccc2)O1 | 102 | 105 |
| CC(=O)c1ccc(Cc2ccccc2)o1 | CC(=O)C1C=CC(=Cc2ccccc2)O1 | 53 | 55 |
| CC(=O)c1ccc(Cc2ccccc2)o1 | CC(O)=c1ccc(=Cc2ccccc2)o1 | 62 | 64 |
| CC(=O)c1ccc(S)o1 | C=C(O)C1C=CC(=S)O1 | 67 | 72 |
| CC(=O)c1ccc(S)o1 | CC(=O)C1=CCC(=S)O1 | 28 | 30 |
| CC(=O)c1ccc(S)o1 | C=C(O)C1=CCC(=S)O1 | 67 | 72 |
| CC(=O)c1ccc(S)o1 | CC(O)=C1C=CC(=S)O1 | 17 | 23 |
| CC(C)(C)c1ccc(C(N)=O)o1 | CC(C)(C)c1ccc(C(=N)O)o1 | 48 | 52 |
| CC(C)(C)c1ccc(O)o1 | CC(C)(C)C1=CCC(=O)O1 | -52 | -50 |